# Computed isomers (gas phase, 298.15 K)

## C14H21N7O (±1.3 kJ/mol)

| isomer | enthalpy above the lowest of these (kJ/mol) |
| --- | --- |
| NNC[C@@](Cc1ccccn1)(c1nnn[nH]1)[C@H]1CCCCO1 | 13 |
| NNC[C@@](Cc1ccccn1)(c1nnn[nH]1)[C@@H]1CCCCO1 | 0 |

## C7H14SSi (±0.8 kJ/mol)

| isomer | enthalpy above the lowest of these (kJ/mol) |
| --- | --- |
| C[Si](C)(C)/C=C\C=C\S | 4 |
| C[Si](C)(C)/C=C/C=C/S | 1 |
| C[Si](C)(C)/C=C/C=C\S | 0 |
| C[Si](C)(C)/C=C\C=C/S | 6 |

## C7H8O3 (±1.9 kJ/mol)

| isomer | enthalpy above the lowest of these (kJ/mol) |
| --- | --- |
| CC(=O)c1ccc(CO)o1 | 82 |
| C=C[C@@H](C=O)O/C=C/C=O | 224 |
| C#CC/C=C/C(=O)OCO | 204 |
| C#CC(=O)CCC(=O)CO | 215 |
| CC(=O)OC=C=C[C@@H]1CO1 | 284 |
| C=C[C@@H]1COC(=O)[C@H]1C=O | 81 |
| C#C[C@@H](O)C(=O)OCC=C | 257 |
| COc1cc(C(C)=O)co1 | 115 |
| COC(=O)/C=C/C=C/C=O | 107 |
| CCc1ccc(C(=O)O)o1 | 0 |
| CO[C@@H]1O[C@H]1c1ccco1 | 231 |
| C=C/C=C(/C=O)CC(=O)O | 65 |

## C9H15F3N2O (±3 kJ/mol)

| isomer | enthalpy above the lowest of these (kJ/mol) |
| --- | --- |
| O[C@@H](C[C@]12CCN[C@H]1CNC2)C(F)(F)F | 102 |
| CC(C)([C@@H]1NCC[C@H]1C(N)=O)C(F)(F)F | 0 |
| FC(F)(F)[C@@]12NCCCC[C@@H]1CNCO2 | 137 |

## C16H23NO3 (±1.3 kJ/mol)

| isomer | enthalpy above the lowest of these (kJ/mol) |
| --- | --- |
| CC(=O)N[C@@H]1CC[C@@H]2OCCC[C@]21[C@@H](C)c1ccoc1 | 26 |
| CC(=O)N[C@@H]1CC[C@@H]2OCCC[C@@]21[C@@H](C)c1ccoc1 | 0 |
| CC(=O)N[C@@H]1CC[C@@H]2OCCC[C@]21[C@H](C)c1ccoc1 | 33 |
| CC(=O)N[C@@H]1CC[C@H]2OCCC[C@@]12[C@@H](C)c1ccoc1 | 9 |

## C8H7ClF2 (±2 kJ/mol)

| isomer | enthalpy above the lowest of these (kJ/mol) |
| --- | --- |
| FC(F)c1ccc(CCl)cc1 | 13 |
| FC(F)[C@@H](Cl)c1ccccc1 | 15 |
| Fc1ccc([C@@H](F)CCl)cc1 | 33 |
| FC[C@@H](Cl)c1ccc(F)cc1 | 39 |
| FC(F)c1cccc(CCl)c1 | 13 |
| FC(F)Cc1cccc(Cl)c1 | 0 |
| Fc1ccc(C[C@@H](F)Cl)cc1 | 25 |

## C14H15Cl (±1 kJ/mol)

| isomer | enthalpy above the lowest of these (kJ/mol) |
| --- | --- |
| C#CC[C@@H]1CC[C@H](c2ccc(Cl)cc2)C1 | 0 |
| C#CC[C@@H]1CC[C@@H](c2ccc(Cl)cc2)C1 | 1 |

## C16H27N3O (±1.3 kJ/mol)

| isomer | enthalpy above the lowest of these (kJ/mol) |
| --- | --- |
| CN(c1ccn[nH]1)[C@@H]1CC[C@@H]2CCCCCC[C@@H]2OC1 | 2 |
| CN(c1ccn[nH]1)[C@@H]1CC[C@H]2CCCCCC[C@H]2OC1 | 3 |
| CN(c1ccn[nH]1)[C@@H]1CC[C@H]2CCCCCC[C@@H]2OC1 | 0 |
| CN(c1ccn[nH]1)[C@@H]1CC[C@@H]2CCCCCC[C@H]2OC1 | 1 |